# Bond strengths (computed, isolated molecules, 298.15 K, some bonds left out, ±0.5 kcal/mol)

## O=[N+]([O-])C1CCN(c2ccccc2)CC1

bond	radicals formed	bond dissociation enthalpy (kcal/mol)
C-N	O=[N+]([O-])C1CC[N]CC1 + [c]1ccccc1	96.3
C-H	O=[N+]([O-])[C]1CCN(c2ccccc2)CC1 + [H]	94.2
C-H	O=[N+]([O-])C1[CH]CN(c2ccccc2)CC1 + [H]	102.3
C-H	O=[N+]([O-])C1C[CH]N(c2ccccc2)CC1 + [H]	91.8
C-H	O=[N+]([O-])C1CCN(c2[c]cccc2)CC1 + [H]	111.6
C-H	O=[N+]([O-])C1CCN(c2c[c]ccc2)CC1 + [H]	112.5
C-H	O=[N+]([O-])C1CCN(c2cc[c]cc2)CC1 + [H]	113.6
C-N	O=[N+][O-] + [CH]1CCN(c2ccccc2)CC1	62.5

## O=C(O)COC(=O)CS

bond	radicals formed	bond dissociation enthalpy (kcal/mol)
C-O	O=[C]COC(=O)CS + [OH]	109.5
C-C	O=[C]O + [CH2]OC(=O)CS	90.1
C-O	[CH2]C(=O)O + [O]C(=O)CS	83.1
C-O	[O]CC(=O)O + O=[C]CS	100.2
C-C	O=[C]OCC(=O)O + [CH2]S	87.3
C-S	[CH2]C(=O)OCC(=O)O + [SH]	69.3
O-H	[O]C(=O)COC(=O)CS + [H]	112.0
C-H	O=C(O)[CH]OC(=O)CS + [H]	93.3
C-H	O=C(O)COC(=O)[CH]S + [H]	84.3
S-H	O=C(O)COC(=O)C[S] + [H]	87.9

## CS(=O)(=O)COCC(F)(F)F

bond	radicals formed	bond dissociation enthalpy (kcal/mol)
C-S	[CH3] + O=[S](=O)COCC(F)(F)F	72.0
C-S	C[S](=O)=O + [CH2]OCC(F)(F)F	67.7
C-O	[CH2]S(C)(=O)=O + [O]CC(F)(F)F	87.2
C-O	CS(=O)(=O)C[O] + [CH2]C(F)(F)F	87.3
C-C	[CH2]OCS(C)(=O)=O + F[C](F)F	95.8
C-F	CS(=O)(=O)COC[C](F)F + [F]	127.2
C-H	[CH2]S(=O)(=O)COCC(F)(F)F + [H]	105.2
C-H	CS(=O)(=O)[CH]OCC(F)(F)F + [H]	99.1
C-H	CS(=O)(=O)CO[CH]C(F)(F)F + [H]	98.2

## CC(=O)Nc1ccc(Cl)cc1CO

bond	radicals formed	bond dissociation enthalpy (kcal/mol)
C-C	[CH3] + O=[C]Nc1ccc(Cl)cc1CO	88.5
C-N	C[C]=O + [NH]c1ccc(Cl)cc1CO	82.0
C-N	CC([NH])=O + OCc1[c]ccc(Cl)c1	112.8
C-Cl	CC(=O)Nc1cc[c]cc1CO + [Cl]	97.3
C-C	CC(=O)Nc1[c]cc(Cl)cc1 + [CH2]O	102.4
C-O	[CH2]c1cc(Cl)ccc1NC(C)=O + [OH]	84.5
C-H	[CH2]C(=O)Nc1ccc(Cl)cc1CO + [H]	97.8
N-H	CC(=O)[N]c1ccc(Cl)cc1CO + [H]	97.1
C-H	CC(=O)Nc1[c]cc(Cl)cc1CO + [H]	113.3
C-H	CC(=O)Nc1c[c]c(Cl)cc1CO + [H]	114.4
C-H	CC(=O)Nc1ccc(Cl)[c]c1CO + [H]	114.4
C-H	CC(=O)Nc1ccc(Cl)cc1[CH]O + [H]	85.8
O-H	CC(=O)Nc1ccc(Cl)cc1C[O] + [H]	106.9

## O=CNC(=O)NF

bond	radicals formed	bond dissociation enthalpy (kcal/mol)
C-N	[CH]=O + [NH]C(=O)NF	102.2
C-N	O=[C]NC=O + [NH]F	80.1
F-N	[NH]C(=O)NC=O + [F]	70.6
C-H	O=[C]NC(=O)NF + [H]	97.6
N-H	O=C[N]C(=O)NF + [H]	119.0
N-H	O=CNC(=O)[N]F + [H]	94.4

## CC(=O)c1ncccc1C(N)=O

bond	radicals formed	bond dissociation enthalpy (kcal/mol)
C-C	[CH3] + NC(=O)c1cccnc1[C]=O	88.1
C-C	C[C]=O + NC(=O)c1[c]nccc1	88.1
C-C	CC(=O)c1[c]cccn1 + N[C]=O	99.3
C-H	[CH2]C(=O)c1ncccc1C(N)=O + [H]	95.5
C-H	CC(=O)c1n[c]ccc1C(N)=O + [H]	107.8
C-H	CC(=O)c1nc[c]cc1C(N)=O + [H]	113.6
C-H	CC(=O)c1ncc[c]c1C(N)=O + [H]	114.4
N-H	CC(=O)c1ncccc1C([NH])=O + [H]	111.6

## Nc1ccc(C2=CCCC2)cc1

bond	radicals formed	bond dissociation enthalpy (kcal/mol)
C-N	[NH2] + [c]1ccc(C2=CCCC2)cc1	104.3
C-C	Nc1cc[c]cc1 + [C]1=CCCC1	121.7
N-H	[NH]c1ccc(C2=CCCC2)cc1 + [H]	88.4
C-H	Nc1[c]cc(C2=CCCC2)cc1 + [H]	113.0
C-H	Nc1c[c]c(C2=CCCC2)cc1 + [H]	112.1
C-H	Nc1ccc(C2=[C]CCC2)cc1 + [H]	113.3
C-H	Nc1ccc(C2=C[CH]CC2)cc1 + [H]	79.5
C-H	Nc1ccc(C2=CC[CH]C2)cc1 + [H]	96.8
C-H	Nc1ccc(C2=CCC[CH]2)cc1 + [H]	85.5

## CS(=O)C1=CC1CCO

bond	radicals formed	bond dissociation enthalpy (kcal/mol)
C-S	[CH3] + O=[S]C1=CC1CCO	52.0
C-S	C[S]=O + OCCC1[C]=C1	64.6
C-C	CS(=O)C1=C[CH]1 + [CH2]CO	89.4
C-C	[CH2]C1C=C1S(C)=O + [CH2]O	87.2
C-O	[CH2]CC1C=C1S(C)=O + [OH]	99.5
C-H	[CH2]S(=O)C1=CC1CCO + [H]	103.6
C-H	CS(=O)C1=[C]C1CCO + [H]	107.9
C-H	CS(=O)C1=C[C]1CCO + [H]	99.6
C-H	CS(=O)C1=CC1[CH]CO + [H]	98.6
C-H	CS(=O)C1=CC1C[CH]O + [H]	94.4
O-H	CS(=O)C1=CC1CC[O] + [H]	109.5